**Geometry, calculated (gas phase, Å, at the energy minimum)**

C=C(CO/C=C\P(C)C)c1cccs1, C11H15OPS:

29
C=C(CO/C=C\P(C)C)c1cccs1 C11H15OPS
H 1.6632 1.1868 -4.3793
H 1.0215 -3.7555 0.2113
C -2.1284 0.1739 3.1216
C -0.2579 -2.0253 0.7191
C -1.6862 -0.3169 1.9560
H 3.1789 1.0005 -3.5018
P 1.2791 0.5932 -2.0540
S -0.5056 -2.5060 3.2171
C -1.1424 1.5524 -1.1068
H -0.4495 2.2180 -2.9416
H 2.2284 2.4322 -0.7261
H -2.0804 2.0992 -1.1320
H 3.1838 0.9363 -0.6015
C 2.1747 1.3471 -0.6374
H -2.5804 -0.3541 0.0095
O -0.9019 0.8424 0.0298
H 1.6604 1.0852 0.2852
C 0.4339 -3.5875 2.2808
C 2.1698 1.4062 -3.4404
C 0.4795 -3.2125 0.9695
H -2.7465 1.0595 3.1476
C -0.8549 -1.5148 1.8460
H -2.7550 1.1858 0.8818
H -1.8876 -0.2935 4.0665
C -2.0769 0.3550 0.6736
H 2.2299 2.4873 -3.3101
H 0.8993 -4.4393 2.7471
C -0.2342 1.5935 -2.0838
H -0.3147 -1.5489 -0.2476

Rotational constants (GHz): 0.915, 0.298, 0.245

C=C(CO/C=C/S(C)(=O)=O)C(C)(C)C, C10H18O3S:

32
C=C(CO/C=C/S(C)(=O)=O)C(C)(C)C C10H18O3S
C -1.8586 -0.5548 -0.4558
H -2.2710 0.2300 -1.0731
H -1.7390 -3.2438 0.4998
H -0.2318 2.9833 2.2593
H 0.6990 -0.7154 1.7731
C 0.7161 -3.0961 -0.7352
H 1.9198 -0.9429 0.5119
H 0.8670 1.2804 0.1967
H 1.1580 -3.8964 -0.1414
H -0.2942 4.7492 2.0153
H 1.2632 -0.2007 -1.4002
H -2.4986 -0.9769 0.3030
O -0.2840 0.8140 -2.2996
H -1.4541 3.6936 1.1538
S 0.7091 3.6883 0.2159
C 0.0611 -2.0646 0.1921
H 0.2914 -1.0780 -2.5782
H -0.4312 -3.5744 1.6399
H -1.3921 -2.1097 1.8117
C -0.4468 3.7779 1.5500
C 0.4903 2.0843 -0.4159
H -0.4475 2.8120 -2.1536
C -0.9421 -2.7867 1.0861
C -0.0888 1.9456 -1.6153
H 1.5120 -2.6578 -1.3373
H 1.6207 -2.2184 1.6825
H -0.0203 -3.5378 -1.4074
C 0.2416 -0.3863 -1.7393
O 0.2965 4.6365 -0.7788
C -0.6067 -0.9760 -0.6360
C 1.1396 -1.4407 1.0882
O 2.0214 3.7622 0.7876

Rotational constants (GHz): 1.125, 0.299, 0.279

C=C(CO/C=C\S(C)(=O)=O)C(C)(C)C, C10H18O3S:

32
C=C(CO/C=C\S(C)(=O)=O)C(C)(C)C C10H18O3S
H -1.2342 0.1134 -3.5882
C -0.7381 -0.6847 -1.6197
H 1.9426 2.7599 1.6309
H -0.3523 2.2972 0.9195
O -0.2289 0.2679 1.2814
O 3.9028 1.2054 2.4831
H 1.2124 -0.1590 -0.7688
H -1.7431 -2.4557 -0.8378
H -2.8677 1.9407 -0.6751
H -2.1862 0.9289 1.1566
H -0.2384 -2.0422 0.0110
H 2.6670 -0.9769 3.8749
H -2.3589 -1.1233 -3.0074
C 1.5592 1.7526 1.6271
C -0.7303 -2.0672 -0.9609
H -0.7466 -1.5737 -3.5766
C 1.9918 -0.1809 3.5682
H 1.2736 -0.8538 -2.3817
C -2.3220 1.2588 -1.3143
C -1.5602 0.2936 -0.7888
C -1.5465 0.1657 0.7095
H -1.8985 -0.8123 1.0264
C 0.3009 1.4971 1.2522
O 2.7438 -0.5148 1.1180
C 0.7087 -0.1830 -1.7321
H 0.7327 0.8149 -2.1719
H 1.0136 -0.5818 3.3174
S 2.7009 0.5187 2.1112
H -0.1772 -2.7647 -1.5896
C -1.3120 -0.8190 -3.0299
H -2.4386 1.3916 -2.3791
H 1.9298 0.5864 4.3344

Rotational constants (GHz): 1.225, 0.331, 0.309

C=C(CO/C=C\[S@@](C)=O)B(O)O, C6H11BO4S:

23
C=C(CO/C=C\[S@@](C)=O)B(O)O C6H11BO4S
O -1.8027 1.9708 2.6187
C -2.7047 1.5779 -0.0952
H 2.6680 -0.7315 -1.2554
H -0.2292 -3.0889 -0.9038
H -3.4528 1.6832 0.6777
H -0.8989 1.3668 -1.8736
H 0.6759 0.1576 1.6638
O 0.1411 0.7548 2.2151
O 1.7473 -1.2788 1.3442
B -0.9661 1.3494 1.7310
C -0.4084 1.3412 -0.8965
C -1.4118 1.4171 0.2159
C 2.9491 -1.7359 -0.9513
C -0.2320 -0.9929 -1.0341
O 0.4099 0.1611 -0.8098
H -1.2053 -0.9248 -1.5103
H 0.3071 2.1588 -0.8421
C 0.3011 -2.1729 -0.6959
S 1.7737 -2.3176 0.2771
H 3.9248 -1.7363 -0.4713
H -1.4843 1.8434 3.5152
H -3.0427 1.6210 -1.1252
H 2.9409 -2.4237 -1.7945

Rotational constants (GHz): 1.454, 0.495, 0.417

C=C(CO/C=C\[S@@](C)=O)C(F)F, C7H10F2O2S:

22
C=C(CO/C=C\[S@@](C)=O)C(F)F C7H10F2O2S
H 1.9259 1.0391 -2.1901
H -0.1785 2.2315 1.2376
H 1.7596 -2.2839 -0.7265
C 1.1822 -0.5331 0.3193
S 0.5350 -0.8871 -2.3067
C -1.2720 0.4314 1.6459
F -2.5526 1.7999 0.2548
H 0.6757 1.0598 2.2661
C 1.2838 -1.3144 -0.7539
O 0.6532 0.7143 0.2181
C -2.2571 0.4932 0.5152
H 2.7671 -0.3632 -2.9400
H 1.5479 0.5552 -3.8711
O 0.5875 -2.1091 -3.1403
C 1.8416 0.2052 -2.8843
H 1.5495 -0.8230 1.2983
H -2.4531 -0.7744 2.9015
C 0.0072 1.1747 1.4102
C -1.5193 -0.2528 2.7596
H -1.8797 0.0532 -0.4075
F -3.4162 -0.1243 0.8394
H -0.7878 -0.2921 3.5545

Rotational constants (GHz): 1.281, 0.433, 0.397

C=C(CO/C=C/[S@@](C)=O)CC(C)=O, C9H14O3S:

27
C=C(CO/C=C/[S@@](C)=O)CC(C)=O C9H14O3S
H 4.2796 -0.5882 -0.5228
C 1.1959 -0.5188 3.4524
H 3.2651 -0.5849 -2.0673
C 3.3154 -0.4610 -0.9944
H 0.2788 -0.9411 -0.6875
H 0.9927 0.0012 -2.0232
H 0.7123 -1.3338 3.9811
H -1.3372 -0.3316 -2.2441
C 0.8871 -0.0693 -0.9385
O 0.2374 1.1020 -0.4419
H 2.1512 -0.2775 3.9175
H 3.2933 -0.0704 1.5709
C 2.2725 0.0506 1.2006
H 1.9762 1.0753 1.4377
H 0.5723 0.3742 3.5122
H -5.2737 -0.1279 -1.7371
C 1.3835 -0.8829 2.0033
O 0.8560 -1.8553 1.5107
C -1.0157 1.3075 -0.8846
H -1.4647 2.1974 -0.4648
S -3.3212 1.1111 -2.2034
H -3.8790 -1.2058 -2.0188
C -4.2192 -0.2938 -1.5309
O -3.6485 2.2703 -1.3398
H -4.0334 -0.3291 -0.4597
C -1.7049 0.5534 -1.7466
C 2.2281 -0.1716 -0.2809

Rotational constants (GHz): 1.193, 0.293, 0.266